# Computed bond dissociation enthalpies (isolated molecules, 298.15 K, ±0.02 eV)

## CC#CC=CC=COc1ccccc1

bond: radicals formed; bond dissociation enthalpy (eV)
C-C: [CH3] + [C]#CC=CC=COc1ccccc1; 5.136
C-C: [C]#CC + [CH]=CC=COc1ccccc1; 6.098
C-C: [CH]=CC#CC + [CH]=COc1ccccc1; 5.326
C-O: [CH]=CC=CC#CC + [O]c1ccccc1; 3.505
C-O: CC#CC=CC=C[O] + [c]1ccccc1; 2.912
C-H: [CH2]C#CC=CC=COc1ccccc1 + [H]; 3.727
C-H: CC#C[C]=CC=COc1ccccc1 + [H]; 4.425
C-H: CC#CC=[C]C=COc1ccccc1 + [H]; 4.557
C-H: CC#CC=C[C]=COc1ccccc1 + [H]; 4.400
C-H: CC#CC=CC=[C]Oc1ccccc1 + [H]; 4.775
C-H: CC#CC=CC=COc1[c]cccc1 + [H]; 4.931
C-H: CC#CC=CC=COc1c[c]ccc1 + [H]; 4.910
C-H: CC#CC=CC=COc1cc[c]cc1 + [H]; 4.946

## CC#CC=CC=CP(C)C

C-C: [CH3] + [C]#CC=CC=CP(C)C; 5.159
C-C: [C]#CC + [CH]=CC=CP(C)C; 6.052
C-C: [CH]=CC#CC + [CH]=CP(C)C; 5.128
C-P: [CH]=CC=CC#CC + C[P]C; 3.705
C-P: CC#CC=CC=C[P]C + [CH3]; 2.908
C-H: [CH2]C#CC=CC=CP(C)C + [H]; 3.721
C-H: CC#C[C]=CC=CP(C)C + [H]; 4.404
C-H: CC#CC=[C]C=CP(C)C + [H]; 4.460
C-H: CC#CC=C[C]=CP(C)C + [H]; 4.161
C-H: CC#CC=CC=[C]P(C)C + [H]; 4.443
C-H: [CH2]P(C)C=CC=CC#CC + [H]; 4.279

## CC(=O)C=CC=CC=O

C-C: [CH3] + O=[C]C=CC=CC=O; 3.683
C-C: C[C]=O + [CH]=CC=CC=O; 4.186
C-C: [CH]=CC(C)=O + [CH]=CC=O; 5.105
C-C: [CH]=CC=CC(C)=O + [CH]=O; 4.276
C-H: [CH2]C(=O)C=CC=CC=O + [H]; 4.196
C-H: CC(=O)[C]=CC=CC=O + [H]; 4.840
C-H: CC(=O)C=[C]C=CC=O + [H]; 4.268
C-H: CC(=O)C=C[C]=CC=O + [H]; 4.341
C-H: CC(=O)C=CC=[C]C=O + [H]; 4.920
C-H: CC(=O)C=CC=C[C]=O + [H]; 3.933

## CC(=O)C=CC=CCC(C)=O

C-C: [CH3] + CC(=O)CC=CC=C[C]=O; 3.652
C-C: C[C]=O + [CH]=CC=CCC(C)=O; 4.241
C-C: [CH]=CC(C)=O + [CH]=CCC(C)=O; 5.090
C-C: [CH]=CC=CC(C)=O + [CH2]C(C)=O; 4.207
C-C: [CH2]C=CC=CC(C)=O + C[C]=O; 2.680
C-C: CC(=O)C=CC=CC[C]=O + [CH3]; 3.677
C-H: [CH2]C(=O)C=CC=CCC(C)=O + [H]; 4.201
C-H: CC(=O)[C]=CC=CCC(C)=O + [H]; 4.845
C-H: CC(=O)C=[C]C=CCC(C)=O + [H]; 4.426
C-H: CC(=O)C=C[C]=CCC(C)=O + [H]; 4.308
C-H: CC(=O)C=CC=[C]CC(C)=O + [H]; 4.766
C-H: CC(=O)[CH]C=CC=CC(C)=O + [H]; 3.280
C-H: [CH2]C(=O)CC=CC=CC(C)=O + [H]; 4.188